**Bond dissociation enthalpy by substituent, computed (isolated molecules, 298.15 K, ±0.02 eV)**

substituent: molecule, product, bond dissociation enthalpy (eV)
aminomethyl: NCCOc1cccc(C2CC2)c1, NCCOc1cc[c]c(C2CC2)c1 + [H], 4.902
cyclopropyl: c1cc(OCC2CC2)cc(C2CC2)c1, [c]1ccc(OCC2CC2)cc1C1CC1 + [H], 4.903
methyl: CCOc1cccc(C2CC2)c1, CCOc1cc[c]c(C2CC2)c1 + [H], 4.911
acetoxy: CC(=O)OCOc1cccc(C2CC2)c1, CC(=O)OCOc1cc[c]c(C2CC2)c1 + [H], 4.931
nitro: O=[N+]([O-])COc1cccc(C2CC2)c1, O=[N+]([O-])COc1cc[c]c(C2CC2)c1 + [H], 4.940